Conformers of Clc1ccc(C2=C[C@H](Oc3ccccc3)C2)cc1, calculated (isolated molecules, atoms numbered as in the SMILES, hydrogens last, from a machine-learned potential, ±0.4 kJ/mol):

| conformer | shape | relative energy (kJ/mol) |
| --- | --- | --- |
| 1 | C4-C5-C6-C7 -4°; C7-C8-O9-C10 -174°; C8-O9-C10-C11 3° | 0.00 |
| 2 | C4-C5-C6-C7 0°; C7-C8-O9-C10 76°; C8-O9-C10-C11 -179° | 0.97 |